## Calculated tautomeric equilibria (isolated molecules, 298.15 K, ±0.4 kcal/mol)

tautomer A	tautomer B	ΔH (A to B) (kcal/mol)	ΔG (A to B) (kcal/mol)
CP(C)C(=O)C1CO1	CP(C)C(O)=C1CO1	18.6	18.2
C=CC(C=O)B(O)O	C=CC(=CO)B(O)O	0.9	1.7
NCCC(N)=O	N=C(O)CCN	11.3	11.9
NCCC(N)=O	NCC=C(N)O	20.1	20.6
CC(=O)CN(C)C	C=C(O)CN(C)C	8.2	9.4
CC(=O)CN(C)C	CC(O)=CN(C)C	5.3	5.8
C#CNC(N)=S	C#CNC(=N)S	12.6	12.1
C#CNC(N)=S	C#CN=C(N)S	5.2	5.3
CSc1nccc(N)n1	CSc1nc(=N)cc[nH]1	16.8	16.3
CSc1nccc(N)n1	CSc1nccc(=N)[nH]1	12.7	12.6
Cc1ncc(CN)cn1	C=C1N=CC(CN)=CN1	24.2	24.7
CC(O)CC(=O)O	CC(O)C=C(O)O	25.0	24.5
O=CCC(O)CCl	OC=CC(O)CCl	7.6	8.0
C=CCC(C)NC(C)=O	C=CCC(C)N=C(C)O	12.7	12.9
C=CCC(C)NC(C)=O	C=CCC(C)NC(=C)O	25.5	26.1
CCc1cc(N)[nH]n1	CCc1cc(N)n[nH]1	-2.0	-1.7
CCc1cc(N)[nH]n1	CCC1=NNC(=N)C1	11.0	11.4
CCc1cc(N)[nH]n1	CCC1=NN=C(N)C1	11.1	11.5
CCc1cc(N)[nH]n1	CCc1cc(=N)[nH][nH]1	17.8	18.6
NC(=O)C=CC=O	N=C(O)C=CC=O	10.4	11.3